Reaction thermochemistry, computed (isolated molecules, 298.15 K, ±0.03 eV)

reaction	type	reaction enthalpy (eV)	ΔG (eV)	log10 K
CS(=O)(=O)CNC(=O)OCC=O + C#N (hydrogen cyanide) = CS(=O)(=O)CNC(=O)OCC(O)C#N	addition of hydrogen cyanide to the carbonyl group	-0.563	-0.083	1.4
CS(=O)(=O)CNC(=O)OCC=O + [H][H] (hydrogen) = CS(=O)(=O)CNC(=O)OCCO	hydrogenation of the C=O bond	-0.858	-0.470	7.9
CP(C)C(CC=O)CC(N)=O + ClCl (chlorine) = CP(C)C(Cl)(CC=O)CC(N)=O + Cl (hydrogen chloride)	chlorination of a saturated carbon	-1.214	-1.193	20.2
CP(C)C(CC=O)CC(N)=O + [H][H] (hydrogen) = CP(C)C(CCO)CC(N)=O	hydrogenation of the C=O bond	-0.694	-0.288	4.9